Isomers, computed (gas phase, 298.15 K, machine-learned potential, ±0.9 kJ/mol)

**C18H20FN5**

isomer,relative enthalpy (kJ/mol)
CC(C)/C=C/c1cnnnc1Cc1cccc2c(CCF)n[nH]c12,0.0
CC(C)/C=C\c1cnnnc1Cc1cccc2c(CCF)n[nH]c12,6.0

**C8H17NOSi**

isomer,relative enthalpy (kJ/mol)
C/N=C(/CC(C)=O)[Si](C)(C)C,0.0
C/N=C(\CC(C)=O)[Si](C)(C)C,3.3

**C8H12O2S**

isomer,relative enthalpy (kJ/mol)
CS/C(O)=C/C(=O)CC1CC1,0.0
CS/C(O)=C\C(=O)CC1CC1,56.2